## Calculated acidities (isolated molecules, 298.15 K, from a machine-learned potential, ±0.5 kcal/mol)

### NCC1=NOCC1

ion formed: atom; deprotonation enthalpy (kcal/mol)
[NH-]CC1=NOCC1: N; 384.9

### O=C(O)CC1=NOCC1

O=C([O-])CC1=NOCC1: O; 335.2
O=C(O)[CH-]C1=NOCC1: C; 344.5